# Reaction energies (computed, isolated molecules, 298.15 K, ±0.6 kcal/mol)

reaction: type; heat of reaction (kcal/mol); Gibbs energy of reaction (kcal/mol); log10 K
NC(=O)C1CCC1C=O + methanol (CO) ⇌ COC(O)C1CCC1C(N)=O: addition of methanol to the carbonyl group; -12.3; 0.7; -0.5
NC(=O)C1CCC1C=O + hydrogen cyanide (C#N) ⇌ N#CC(O)C1CCC1C(N)=O: addition of hydrogen cyanide to the carbonyl group; -15.5; -3.2; 2.4
NC(=O)C1CCC1C=O + chlorine (ClCl) ⇌ NC(=O)C1CCC1(Cl)C=O + hydrogen chloride (Cl): chlorination of a saturated carbon; -28.8; -28.0; 20.5
NC(=O)C1CCC1C=O + hydrogen ([H][H]) ⇌ NC(=O)C1CCC1CO: hydrogenation of the C=O bond; -17.8; -8.9; 6.5
NC(=O)C1CCC1C=O + hydrogen ([H][H]) ⇌ CCC(CC=O)C(N)=O: opening of the four-membered ring with hydrogen; -33.1; -25.3; 18.5
NC(=O)C1CCC1C=O + hydrogen peroxide (OO) ⇌ NC(=O)C1CCC1C(=O)O + water (O): oxidation of the C(=O)-H group with hydrogen peroxide; -88.7; -87.2; 63.9
NC(=O)C1CCC1C=O + hydrogen ([H][H]) ⇌ CCC(C=O)CC(N)=O: opening of the four-membered ring with hydrogen; -32.8; -24.7; 18.1
NC(=O)C1CCC1C=O + hydroxylamine (NO) ⇌ NC(=O)C1CCC1C=NO + water (O): oxime formation; -13.1; -11.5; 8.4
NC(=O)C1CCC1N + methane (C) ⇌ CC1CCC1N + formamide (NC=O): exchange of groups with methane; 10.6; 8.1; -6.0
NC(=O)C1CCC1N + hydrogen ([H][H]) ⇌ CC(N)C(C)C(N)=O: opening of the four-membered ring with hydrogen; -33.5; -25.5; 18.7
NC(=O)C1CCC1N + water (O) ⇌ ammonia (N) + NC1CCC1C(=O)O: hydrolysis of the C(=O)-N bond; 2.4; 2.3; -1.7
NC(=O)C1CCC1N + chlorine (ClCl) ⇌ NC(=O)C1(Cl)CCC1N + hydrogen chloride (Cl): chlorination of a saturated carbon; -31.6; -30.6; 22.4
NC(=O)C1CCC1N + hydrogen ([H][H]) ⇌ NCCCCC(N)=O: opening of the four-membered ring with hydrogen; -28.4; -20.5; 15.0
NC(=O)C1CCC1N + chlorine (ClCl) ⇌ NC(=O)C1CCC1(N)Cl + hydrogen chloride (Cl): chlorination of a saturated carbon; -34.4; -33.8; 24.8
aminocyclobutane (NC1CCC1) + chlorine (ClCl) ⇌ NC1CCC1Cl + hydrogen chloride (Cl): chlorination of a saturated carbon; -33.0; -32.6; 23.9
aminocyclobutane (NC1CCC1) + chlorine (ClCl) ⇌ NC1CC(Cl)C1 + hydrogen chloride (Cl): chlorination of a saturated carbon; -31.7; -31.3; 23.0
aminocyclobutane (NC1CCC1) + hydrogen ([H][H]) ⇌ CCC(C)N: opening of the four-membered ring with hydrogen; -35.2; -27.9; 20.4
aminocyclobutane (NC1CCC1) + hydrogen ([H][H]) ⇌ CCCCN: opening of the four-membered ring with hydrogen; -31.8; -25.1; 18.4
NC1CCC1C(F)(F)F + chlorine (ClCl) ⇌ NC1CC(Cl)C1C(F)(F)F + hydrogen chloride (Cl): chlorination of a saturated carbon; -29.7; -29.2; 21.4
NC1CCC1C(F)(F)F + hydrogen ([H][H]) ⇌ CCC(N)CC(F)(F)F: opening of the four-membered ring with hydrogen; -31.9; -24.4; 17.9
NC1CCC1C(F)(F)F + hydrogen ([H][H]) ⇌ CCC(CN)C(F)(F)F: opening of the four-membered ring with hydrogen; -29.7; -22.0; 16.1
NC1CCC1C(F)(F)F + methane (C) ⇌ CC1CCC1N + fluoroform (FC(F)F): exchange of groups with methane; 10.0; 8.4; -6.2
NC1CCC1C(F)(F)F + chlorine (ClCl) ⇌ NC1(Cl)CCC1C(F)(F)F + hydrogen chloride (Cl): chlorination of a saturated carbon; -32.9; -31.9; 23.4
NC1CCC1S + hydrogen ([H][H]) ⇌ NCCCCS: opening of the four-membered ring with hydrogen; -27.9; -20.7; 15.2
NC1CCC1S + chlorine (ClCl) ⇌ NC1CCC1(S)Cl + hydrogen chloride (Cl): chlorination of a saturated carbon; -30.4; -29.7; 21.7
NC1CCC1S + hydrogen ([H][H]) ⇌ CCC(S)CN: opening of the four-membered ring with hydrogen; -30.9; -23.6; 17.3
NC1CCC1S + chlorine (ClCl) ⇌ NC1C(S)CC1Cl + hydrogen chloride (Cl): chlorination of a saturated carbon; -30.8; -30.6; 22.4
aminomethylcyclobutane (NCC1CCC1) + hydrogen ([H][H]) ⇌ CCCCCN: opening of the four-membered ring with hydrogen; -33.7; -26.9; 19.7
aminomethylcyclobutane (NCC1CCC1) + chlorine (ClCl) ⇌ NCC1(Cl)CCC1 + hydrogen chloride (Cl): chlorination of a saturated carbon; -35.1; -34.0; 25.0
aminomethylcyclobutane (NCC1CCC1) + chlorine (ClCl) ⇌ NC(Cl)C1CCC1 + hydrogen chloride (Cl): chlorination of a saturated carbon; -37.2; -36.6; 26.8
aminomethylcyclobutane (NCC1CCC1) + methane (C) ⇌ methylcyclobutane (CC1CCC1) + methylamine (CN): exchange of groups with methane; 4.6; 2.8; -2.0
aminomethylcyclobutane (NCC1CCC1) + hydrogen ([H][H]) ⇌ CCC(C)CN: opening of the four-membered ring with hydrogen; -34.8; -27.6; 20.2
NCC1CCC1C=O + water (O) ⇌ NCC1CCC1C(O)O: hydration of the carbonyl group; -7.7; 4.8; -3.5
NCC1CCC1C=O + methane (C) ⇌ CC1CCC1C=O + methylamine (CN): exchange of groups with methane; 5.5; 3.5; -2.6
NCC1CCC1C=O + chlorine (ClCl) ⇌ NCC1C(Cl)CC1C=O + hydrogen chloride (Cl): chlorination of a saturated carbon; -31.8; -31.4; 23.0
NCC1CCC1C=O + methanol (CO) ⇌ COC(O)C1CCC1CN: addition of methanol to the carbonyl group; -15.0; -0.5; 0.4
NCC1CCC1C=O + hydroxylamine (NO) ⇌ NCC1CCC1C=NO + water (O): oxime formation; -13.3; -10.9; 8.0
NCC1CCC1C=O + hydrogen ([H][H]) ⇌ CCC(CN)CC=O: opening of the four-membered ring with hydrogen; -32.4; -24.5; 17.9
NCC1CCC1C=O + methylamine (CN) ⇌ CN=CC1CCC1CN + water (O): imine formation with methylamine; -5.3; -3.5; 2.6
NCC1CCC1C=O + hydrogen ([H][H]) ⇌ NCC1CCC1CO: hydrogenation of the C=O bond; -20.4; -10.4; 7.6
NCC1CCC1CN + chlorine (ClCl) ⇌ NCC1CC(Cl)C1CN + hydrogen chloride (Cl): chlorination of a saturated carbon; -32.5; -32.5; 23.8
NCC1CCC1CN + chlorine (ClCl) ⇌ NCC1CCC1(Cl)CN + hydrogen chloride (Cl): chlorination of a saturated carbon; -33.0; -32.5; 23.8
NCC1CCC1CN + methane (C) ⇌ CC1CCC1CN + methylamine (CN): exchange of groups with methane; 6.4; 3.3; -2.4
NCC1CCC1CN + hydrogen ([H][H]) ⇌ NCCCCCCN: opening of the four-membered ring with hydrogen; -29.1; -23.1; 17.0
NCC1CCC1CN + hydrogen ([H][H]) ⇌ CC(CN)C(C)CN: opening of the four-membered ring with hydrogen; -30.7; -23.6; 17.3